# Conformers (calculated, gas phase, atoms numbered as in the SMILES, hydrogens last, machine-learned potential, ±0.1 kcal/mol)

## C[C@@H](CC=O)[N+](=O)[O-]

conformer,shape,ΔE (kcal/mol)
1,C1-C2-C3-C4 -177°; C2-C3-C4-O5 7°; C1-C2-N6-O7 80°,0.00
2,C1-C2-C3-C4 -74°; C2-C3-C4-O5 -3°; C1-C2-N6-O7 -76°,0.35
3,C1-C2-C3-C4 66°; C2-C3-C4-O5 1°; C1-C2-N6-O7 23°,1.55
4,C1-C2-C3-C4 55°; C2-C3-C4-O5 -71°; C1-C2-N6-O7 -100°,1.97
5,C1-C2-C3-C4 -178°; C2-C3-C4-O5 123°; C1-C2-N6-O7 95°,1.98

## C[C@@H](CC=O)[Si](C)(C)C

conformer,shape,ΔE (kcal/mol)
1,C1-C2-C3-C4 -71°; C2-C3-C4-O5 -9°; C1-C2-Si6-C7 175°,0.00
2,C1-C2-C3-C4 -154°; C2-C3-C4-O5 8°; C1-C2-Si6-C7 -170°,0.42
3,C1-C2-C3-C4 69°; C2-C3-C4-O5 10°; C1-C2-Si6-C7 -28°,0.44
4,C1-C2-C3-C4 -172°; C2-C3-C4-O5 -123°; C1-C2-Si6-C7 44°,0.81
5,C1-C2-C3-C4 -72°; C2-C3-C4-O5 -116°; C1-C2-Si6-C7 -66°,1.47

## C[C@@H](CC=O)c1ccc(F)cc1

conformer,shape,ΔE (kcal/mol)
1,C1-C2-C3-C4 -164°; C2-C3-C4-O5 12°; C1-C2-C6-C7 129°,0.00
2,C1-C2-C3-C4 -71°; C2-C3-C4-O5 -7°; C1-C2-C6-C7 119°,0.05
3,C1-C2-C3-C4 -178°; C2-C3-C4-O5 -136°; C1-C2-C6-C7 110°,0.81
4,C1-C2-C3-C4 -66°; C2-C3-C4-O5 120°; C1-C2-C6-C7 116°,0.81
5,C1-C2-C3-C4 -175°; C2-C3-C4-O5 115°; C1-C2-C6-C7 -59°,0.84

## C[C@@H](CC=O)c1ccccc1

conformer,shape,ΔE (kcal/mol)
1,C1-C2-C3-C4 -71°; C2-C3-C4-O5 -6°; C1-C2-C6-C7 119°,0.00
2,C1-C2-C3-C4 -164°; C2-C3-C4-O5 11°; C1-C2-C6-C7 125°,0.13
3,C1-C2-C3-C4 -175°; C2-C3-C4-O5 117°; C1-C2-C6-C7 120°,0.64
4,C1-C2-C3-C4 -67°; C2-C3-C4-O5 121°; C1-C2-C6-C7 -64°,0.68
5,C1-C2-C3-C4 64°; C2-C3-C4-O5 -112°; C1-C2-C6-C7 -26°,1.36

## C[C@@H](CC=O)c1ccco1

conformer,shape,ΔE (kcal/mol)
1,C1-C2-C3-C4 -72°; C2-C3-C4-O5 -5°; C1-C2-C6-C7 -5°,0.00
2,C1-C2-C3-C4 -71°; C2-C3-C4-O5 -7°; C1-C2-C6-C7 116°,0.30
3,C1-C2-C3-C4 -164°; C2-C3-C4-O5 12°; C1-C2-C6-C7 125°,0.65
4,C1-C2-C3-C4 64°; C2-C3-C4-O5 -118°; C1-C2-C6-C7 -2°,1.02
5,C1-C2-C3-C4 -177°; C2-C3-C4-O5 -137°; C1-C2-C6-C7 118°,1.40